Bond dissociation enthalpy by substituent (computed, isolated molecules, 298.15 K, machine-learned potential, ±0.02 eV):

substituent	molecule	product	bond dissociation enthalpy (eV)
acetyl	CC(=O)C#CCN	CC(=O)C#C[CH]N + [H]	3.377
4-fluorophenyl	NCC#Cc1ccc(F)cc1	N[CH]C#Cc1ccc(F)cc1 + [H]	3.440
dimethylphosphino	CP(C)C#CCN	CP(C)C#C[CH]N + [H]	3.478
chloromethyl	NCC#CCCl	N[CH]C#CCCl + [H]	3.496
oxiranyl	NCC#CC1CO1	N[CH]C#CC1CO1 + [H]	3.508
cyanomethyl	N#CCC#CCN	N#CCC#C[CH]N + [H]	3.538
H	C#CCN	C#C[CH]N + [H]	3.548
allyl	C=CCC#CCN	C=CCC#C[CH]N + [H]	3.550
isopropyl	CC(C)C#CCN	CC(C)C#C[CH]N + [H]	3.557